Enthalpies of isomers (computed, isolated molecules, 298.15 K):

C7H14O (±0.016 eV)

{"isomer": "CCCOCC1CC1", "delta_h_relative_to_the_lowest_isomer_listed_ev": 0.801}
{"isomer": "C=C(C)COCCC", "delta_h_relative_to_the_lowest_isomer_listed_ev": 0.400}
{"isomer": "C=CCOCC(C)C", "delta_h_relative_to_the_lowest_isomer_listed_ev": 0.499}
{"isomer": "C=C(C)C[C@@H](C)CO", "delta_h_relative_to_the_lowest_isomer_listed_ev": 0.000}

C6H10BrNO2 (±0.009 eV)

{"isomer": "CN(C)[C@@H]1C[C@H](Br)OC1=O", "delta_h_relative_to_the_lowest_isomer_listed_ev": 0.093}
{"isomer": "CN(C)[C@@H]1C[C@@H](Br)OC1=O", "delta_h_relative_to_the_lowest_isomer_listed_ev": 0.000}

C6H10N2O3S (±0.01 eV)

{"isomer": "C[S@@](=O)[C@@](N)(C#N)CCC(=O)O", "delta_h_relative_to_the_lowest_isomer_listed_ev": 0.000}
{"isomer": "C[S@@](=O)[C@](N)(C#N)CCC(=O)O", "delta_h_relative_to_the_lowest_isomer_listed_ev": 0.050}

C14H15NO (±0.011 eV)

{"isomer": "CC(C)c1coc(/C=N\\c2ccccc2)c1", "delta_h_relative_to_the_lowest_isomer_listed_ev": 0.065}
{"isomer": "CC(C)c1coc(/C=N/c2ccccc2)c1", "delta_h_relative_to_the_lowest_isomer_listed_ev": 0.000}

C5H11O4PS (±0.009 eV)

{"isomer": "O=P(O)(O)O[C@@H]1CCC[C@H]1S", "delta_h_relative_to_the_lowest_isomer_listed_ev": 0.016}
{"isomer": "O=P(O)(O)O[C@@H]1CCC[C@@H]1S", "delta_h_relative_to_the_lowest_isomer_listed_ev": 0.000}

C12H11NO2 (±0.03 eV)

{"isomer": "C=C(O)CO/C=C\\c1ccc(C#N)cc1", "delta_h_relative_to_the_lowest_isomer_listed_ev": 0.000}
{"isomer": "C=C(C#N)CO/C=C\\Oc1ccccc1", "delta_h_relative_to_the_lowest_isomer_listed_ev": 0.776}
{"isomer": "C=C(CO/C=C/C#N)Oc1ccccc1", "delta_h_relative_to_the_lowest_isomer_listed_ev": 0.506}
{"isomer": "C=CCCC#Cc1ccc([N+](=O)[O-])cc1", "delta_h_relative_to_the_lowest_isomer_listed_ev": 3.148}
{"isomer": "O=[N+]([O-])c1ccc(C#CCC2CC2)cc1", "delta_h_relative_to_the_lowest_isomer_listed_ev": 3.409}

C13H20N4O3SSi (±0.014 eV)

{"isomer": "C[Si](C)(C)N(O)CN(c1coc(N)c1)c1ccc(/C=N\\O)s1", "delta_h_relative_to_the_lowest_isomer_listed_ev": 0.000}
{"isomer": "C[Si](C)(C)N(O)CN(c1coc(N)c1)c1ccc(/C=N/O)s1", "delta_h_relative_to_the_lowest_isomer_listed_ev": 0.080}

C6H12N2O2 (±0.02 eV)

{"isomer": "CC(=O)NC[C@@H](C)C(N)=O", "delta_h_relative_to_the_lowest_isomer_listed_ev": 0.000}
{"isomer": "N#C[C@@](O)(CCN)CCO", "delta_h_relative_to_the_lowest_isomer_listed_ev": 1.698}
{"isomer": "NC[C@@H]1C[C@@H](CN)C(=O)O1", "delta_h_relative_to_the_lowest_isomer_listed_ev": 0.982}
{"isomer": "CC(=O)N[C@@H]1CNCCO1", "delta_h_relative_to_the_lowest_isomer_listed_ev": 1.334}
{"isomer": "C=C(C)CNC(=O)[C@@H](N)O", "delta_h_relative_to_the_lowest_isomer_listed_ev": 1.188}
{"isomer": "CCCNC(=O)[C@@H](N)C=O", "delta_h_relative_to_the_lowest_isomer_listed_ev": 1.019}